Proton affinities, calculated (isolated molecules, 298.15 K, from a machine-learned potential, ±0.5 kcal/mol)

CSC1CC(F)C(=O)O1:

ion formed	atom	proton affinity (kcal/mol)
CSC1CC(F)C(=[OH+])O1	O	195.9
C[SH+]C1CC(F)C(=O)O1	S	192.1

CSC1CC(F)OC1=O:

ion formed	atom	proton affinity (kcal/mol)
CSC1CC(F)OC1=[OH+]	O	194.4
C[SH+]C1CC(F)OC1=O	S	192.4

CSC1CC(N)OC1=O:

ion formed	atom	proton affinity (kcal/mol)
CSC1CC([NH3+])OC1=O	N	211.6
C[SH+]C1CC(N)OC1=O	S	196.7

CSC1CC(O)C(=O)O1:

ion formed	atom	proton affinity (kcal/mol)
CSC1CC(O)C(=[OH+])O1	O	199.8
C[SH+]C1CC(O)C(=O)O1	S	196.3
CSC1CC([OH2+])C(=O)O1	O	182.8